Car cut from zinc oxide, Zn13O13, heated, 1.5 ps at each temperature, computed

temperature (K)  bonds left from before heating  pieces  outcome
300              97%                             1       bends but holds
700              94%                             1       bends but holds
1100             83%                             1       rearranges
1600             80%                             1       rearranges
2200             71%                             1       rearranges

Relaxed (Å):
O 1.62 -4.07 1.63
O -3.35 -1.82 -1.17
Zn -1.83 -2.71 -0.72
Zn 0.63 -3.72 -0.00
O -0.64 -4.02 -1.46
O -0.70 -2.37 0.83
Zn 0.56 -2.87 2.58
Zn -0.22 -0.62 1.34
O 0.57 -1.12 3.12
O 1.12 0.66 1.06
Zn 0.68 -3.88 -2.69
Zn 3.19 -3.11 1.14
Zn 2.17 -0.41 2.35
Zn 3.91 3.59 -4.47
O 2.30 -3.68 -3.40
O 4.22 -2.78 -0.49
O 3.66 -1.36 1.81
O 3.82 0.69 -0.76
O 4.98 2.41 -3.68
O 2.35 4.49 -4.57
Zn 3.26 -3.27 -1.94
Zn 4.22 -0.91 0.01
Zn 2.01 1.35 -0.39
Zn 4.08 1.75 -2.26
Zn 1.74 3.67 -3.11
O 2.13 2.48 -1.84

* * *

Table cut from silver, Ag42

Root-mean-square spreads of the atoms along three axes (Å): as cut 4.5 × 4.1 × 3.3, relaxed 3.0 × 2.3 × 2.2

Energy released: 32.9 eV, error not measured